Calculated positions (Å), relaxed molecules. Atoms in the order of the SMILES, hydrogens last

Positions:
C1 -2.146 -0.930 -2.722
O2 -2.276 -0.540 -1.370
O3 -1.238 -1.267 -0.660
C4 -0.252 -0.310 -0.287
C5 0.907 -1.116 0.269
C6 2.009 -0.190 0.776
C7 1.475 0.785 1.818
C8 0.279 1.570 1.309
Br9 0.859 2.858 -0.066
C10 -0.800 0.662 0.747
H11 -1.175 -0.637 -3.126
H12 -2.284 -2.005 -2.829
H13 -2.937 -0.397 -3.245
H14 0.068 0.236 -1.180
H15 1.286 -1.786 -0.502
H16 0.534 -1.737 1.088
H17 2.432 0.372 -0.060
H18 2.819 -0.780 1.206
H19 2.256 1.465 2.156
H20 1.129 0.224 2.692
H21 -0.126 2.214 2.084
H22 -1.619 1.241 0.325
H23 -1.199 0.072 1.579

SMILES: COO[C@@H]1CCC[C@@H](Br)C1

---

Positions:
N1 -2.322 -1.607 0.785
C2 -3.369 -0.842 1.389
S3 -3.564 0.913 0.851
S4 -2.044 1.851 1.826
C5 -0.668 1.742 0.681
O6 -0.032 0.483 0.797
C7 1.003 0.230 -0.065
C8 1.547 -1.052 0.016
C9 2.596 -1.407 -0.814
C10 3.113 -0.493 -1.731
C11 2.567 0.779 -1.803
C12 1.510 1.153 -0.973
H13 -2.450 -1.663 -0.217
H14 -1.429 -1.159 0.948
H15 -3.241 -0.815 2.467
H16 -4.342 -1.281 1.162
H17 -1.038 1.900 -0.332
H18 0.019 2.545 0.962
H19 1.137 -1.748 0.734
H20 3.013 -2.403 -0.747
H21 3.931 -0.773 -2.378
H22 2.960 1.498 -2.507
H23 1.104 2.150 -1.047

SMILES: NCSSCOc1ccccc1

---

Positions:
C1 0.523 -0.881 -3.262
P2 -1.126 -1.586 -2.875
C3 -2.087 -0.033 -2.712
C4 -0.871 -1.954 -1.086
O5 -0.359 -0.845 -0.359
Si6 -0.041 -0.938 1.250
C7 0.616 0.728 1.784
C8 0.923 0.680 3.283
C9 -0.433 1.809 1.511
C10 1.896 1.051 1.008
H11 1.271 -1.673 -3.257
H12 0.806 -0.114 -2.542
H13 0.497 -0.449 -4.261
H14 -1.598 0.668 -2.037
H15 -3.086 -0.256 -2.339
H16 -2.191 0.425 -3.695
H17 -0.186 -2.807 -1.015
H18 -1.834 -2.270 -0.671
H19 -1.280 -1.280 1.991
H20 0.958 -2.005 1.505
H21 1.679 -0.073 3.516
H22 1.308 1.649 3.613
H23 0.031 0.459 3.872
H24 -1.358 1.619 2.059
H25 -0.675 1.871 0.449
H26 -0.053 2.784 1.829
H27 2.287 2.022 1.325
H28 2.672 0.305 1.184
H29 1.709 1.097 -0.065

SMILES: CP(C)CO[SiH2]C(C)(C)C